Calculated heats of reaction (gas phase, 298.15 K, ±0.6 kcal/mol)

reaction,ΔH (kcal/mol)
COC(CCCO)OCCl + Cl (hydrogen chloride) -> COC(CCCO)OC + ClCl (chlorine),31.8
COC(OC)C(Cl)CCO + Cl (hydrogen chloride) -> COC(CCCO)OC + ClCl (chlorine),30.0
C=CCC(OC)OC + O (water) -> COC(CCCO)OC,-8.6
COC(CCC=O)OC + [H][H] (hydrogen) -> COC(CCCO)OC,-16.7
CC(=O)O (acetic acid) + NCC=CCCO -> CC(=O)NCC=CCCO + O (water),-7.1
C=CCCO + CCNC(C)=O -> CC(=O)NCC=CCCO + C (methane),-6.3
CC(=O)NCCC(Cl)CCO -> CC(=O)NCC=CCCO + Cl (hydrogen chloride),13.7
CC(=O)NCC=CCC=O + [H][H] (hydrogen) -> CC(=O)NCC=CCCO,-19.6